# Conformers, calculated (isolated molecules, atoms numbered as in the SMILES, hydrogens last, ±0.1 kcal/mol)

## O=Cn1nnc(C(F)F)c1Br

conformer,shape,relative energy (kcal/mol)
1,O1-C2-N3-N4 180°; N5-C6-C7-F8 122°,0.00
2,O1-C2-N3-N4 180°; N5-C6-C7-F8 59°,1.11

13
O=Cn1nnc(C(F)F)c1Br conformer 1, 0.00 kcal/mol
O -1.297 0.970 -2.938
C -1.455 1.352 -1.820
N -0.795 0.792 -0.696
N -1.077 1.336 0.522
N -0.387 0.698 1.402
C 0.354 -0.269 0.783
C 1.248 -1.160 1.568
F 0.912 -2.460 1.378
F 2.535 -1.022 1.159
C 0.104 -0.223 -0.561
Br 0.778 -1.248 -1.935
H -2.110 2.166 -1.494
H 1.190 -0.931 2.630

13
O=Cn1nnc(C(F)F)c1Br conformer 2, 1.11 kcal/mol
O -0.849 -2.246 2.357
C -1.042 -1.074 2.245
N -0.582 -0.305 1.150
N -0.878 1.029 1.150
N -0.385 1.543 0.081
C 0.243 0.563 -0.643
C 0.919 0.832 -1.939
F 1.903 1.747 -1.774
F 0.037 1.344 -2.829
C 0.125 -0.621 0.028
Br 0.742 -2.305 -0.408
H -1.587 -0.434 2.945
H 1.354 -0.072 -2.363

## O=Cn1nnc([C@@H](O)c2ccccc2)n1

conformer,shape,relative energy (kcal/mol)
1,O1-C2-N3-N4 -179°; N5-C6-C7-O8 -35°; C6-C7-O8-H18 43°; C6-C7-C9-C10 -126°,0.00
2,O1-C2-N3-N4 -179°; N5-C6-C7-O8 155°; C6-C7-O8-H18 38°; C6-C7-C9-C10 -118°,0.35
3,O1-C2-N3-N4 179°; N5-C6-C7-O8 148°; C6-C7-O8-H18 59°; C6-C7-C9-C10 129°,0.74
4,O1-C2-N3-N4 1°; N5-C6-C7-O8 153°; C6-C7-O8-H18 45°; C6-C7-C9-C10 -125°,1.38